# Bond dissociation enthalpies, calculated (isolated molecules, 298.15 K, ±0.5 kcal/mol)

## CN(C)c1ncc(O)cn1

| bond | radicals formed | bond dissociation enthalpy (kcal/mol) |
| --- | --- | --- |
| C-O | CN(C)c1nc[c]cn1 + hydroxyl radical ([OH]) | 110.1 |
| C-H | CN(C)c1n[c]c(O)cn1 + hydrogen atom ([H]) | 106.5 |
| C-N | C[N]C + Oc1cn[c]nc1 | 101.5 |
| C-H | [CH2]N(C)c1ncc(O)cn1 + hydrogen atom ([H]) | 91.0 |
| O-H | CN(C)c1ncc([O])cn1 + hydrogen atom ([H]) | 79.6 |
| C-N | methyl radical ([CH3]) + C[N]c1ncc(O)cn1 | 79.3 |

## CC(=O)OCCCCCCN

| bond | radicals formed | bond dissociation enthalpy (kcal/mol) |
| --- | --- | --- |
| C-O | acetyl radical (C[C]=O) + NCCCCCC[O] | 99.9 |
| C-H | CC(=O)OC[CH]CCCCN + hydrogen atom ([H]) | 99.7 |
| N-H | CC(=O)OCCCCCC[NH] + hydrogen atom ([H]) | 99.2 |
| C-H | CC(=O)O[CH]CCCCCN + hydrogen atom ([H]) | 98.9 |
| C-H | CC(=O)OCC[CH]CCCN + hydrogen atom ([H]) | 98.8 |
| C-H | [CH2]C(=O)OCCCCCCN + hydrogen atom ([H]) | 98.6 |
| C-H | CC(=O)OCCCC[CH]CN + hydrogen atom ([H]) | 98.0 |
| C-H | CC(=O)OCCC[CH]CCN + hydrogen atom ([H]) | 97.8 |
| C-C | methyl radical ([CH3]) + NCCCCCCO[C]=O | 94.1 |
| C-H | CC(=O)OCCCCC[CH]N + hydrogen atom ([H]) | 92.3 |
| C-C | [CH2]COC(C)=O + [CH2]CCCN | 90.3 |
| C-O | CC([O])=O + [CH2]CCCCCN | 89.7 |
| C-C | [CH2]OC(C)=O + [CH2]CCCCN | 89.5 |
| C-C | [CH2]CCCOC(C)=O + [CH2]CN | 89.1 |
| C-C | [CH2]CCOC(C)=O + [CH2]CCN | 89.1 |
| C-N | [CH2]CCCCCOC(C)=O + amino radical ([NH2]) | 85.5 |
| C-C | [CH2]CCCCOC(C)=O + [CH2]N | 81.9 |